Computed geometry and vibrations (gas phase, Å, at the energy minimum)

**COC(=O)[C@@H](C)CC#N, C6H9NO2**

Harmonic vibrations (cm^-1): 37, 64, 112, 140, 157, 212, 237, 294, 306, 355, 369, 423, 544, 696, 767, 856, 892, 906, 973, 1030, 1082, 1114, 1153, 1186, 1212, 1230, 1267, 1323, 1350, 1407, 1419, 1473, 1481, 1497, 1508, 1510, 1515, 1791, 2299, 3045, 3068, 3073, 3080, 3124, 3127, 3144, 3152, 3185
Zero-point energy: 91.8 kcal/mol
Entropy at 298.15 K (vibrations below 60 cm^-1 counted as 60): 414.5 J/(mol K)
Rotational constants (GHz): 4.392, 0.803, 0.738

18
COC(=O)[C@@H](C)CC#N
O 0.485 1.651 0.670
O -0.578 -0.016 1.733
H -1.841 -1.038 -0.437
H 0.108 1.283 3.202
H 1.050 0.953 -1.808
N 1.767 -1.746 -3.266
H 0.555 -1.440 0.030
H -1.352 0.319 3.564
C -1.084 -0.681 -1.131
H -0.979 -1.407 -1.935
C -0.829 0.897 2.811
C 1.346 0.003 -1.365
C 0.091 0.512 0.702
H -1.441 1.725 2.465
H 2.276 0.179 -0.826
C 1.595 -0.964 -2.433
C 0.253 -0.492 -0.415
H -1.421 0.262 -1.560

**CCCNC(=O)NCO, C5H12N2O2**

Harmonic vibrations (cm^-1): 40, 56, 99, 108, 148, 220, 238, 284, 331, 344, 410, 470, 527, 554, 609, 720, 775, 798, 875, 884, 956, 1004, 1062, 1080, 1099, 1119, 1172, 1184, 1252, 1290, 1306, 1328, 1388, 1403, 1411, 1422, 1442, 1483, 1494, 1498, 1507, 1508, 1515, 1568, 1745, 3035, 3046, 3055, 3082, 3089, 3107, 3115, 3122, 3148, 3607, 3665, 3788
Zero-point energy: 115.2 kcal/mol
Entropy at 298.15 K (vibrations below 60 cm^-1 counted as 60): 423.7 J/(mol K)
Rotational constants (GHz): 3.289, 0.780, 0.752

21
CCCNC(=O)NCO
H 1.447 1.979 1.138
H -0.443 -0.964 -3.499
H -0.775 0.156 3.571
H 0.161 2.322 -0.024
H -1.391 0.893 1.264
H 1.169 -1.801 -1.209
H 0.292 -2.559 -3.225
C -0.228 -1.729 -2.755
C 0.540 1.582 0.680
N 0.920 0.388 -0.058
H -1.909 -1.477 -1.900
C -0.505 1.301 1.750
H 1.871 0.073 -0.016
H 0.858 0.778 3.350
N 0.658 -1.144 -1.775
C -0.003 0.355 2.830
O -0.901 0.483 -1.411
O -1.416 -2.244 -2.211
C 0.154 -0.048 -1.094
H -0.797 2.255 2.194
H 0.298 -0.599 2.400

**CC(=O)N[C@@]1(P(C)C)CCCc2c[nH]c(C)c21, C13H21N2OP**

Harmonic vibrations (cm^-1): 42, 54, 60, 75, 79, 92, 117, 142, 150, 179, 199, 204, 224, 239, 263, 279, 289, 309, 323, 340, 376, 394, 438, 462, 481, 486, 527, 556, 595, 635, 641, 679, 696, 718, 730, 737, 752, 800, 839, 875, 880, 901, 924, 949, 968, 974, 983, 1013, 1023, 1048, 1058, 1060, 1076, 1102, 1117, 1137, 1190, 1205, 1235, 1262, 1294, 1306, 1311, 1325, 1333, 1368, 1375, 1378, 1404, 1419, 1437, 1460, 1467, 1473, 1476, 1479, 1486, 1488, 1491, 1492, 1494, 1501, 1516, 1531, 1569, 1631, 1733, 3013, 3023, 3028, 3028, 3033, 3036, 3056, 3074, 3084, 3086, 3103, 3109, 3111, 3134, 3139, 3139, 3148, 3170, 3260, 3635, 3677
Zero-point energy: 203.7 kcal/mol
Entropy at 298.15 K (vibrations below 60 cm^-1 counted as 60): 583.1 J/(mol K)
Rotational constants (GHz): 0.554, 0.366, 0.350

38
CC(=O)N[C@@]1(P(C)C)CCCc2c[nH]c(C)c21
H -1.177 -1.713 1.009
H -2.772 -0.791 -0.321
H -1.838 -0.228 2.884
C -0.937 -2.669 -1.635
H 0.431 3.452 -1.813
H 4.209 -0.919 -1.880
H 4.023 0.339 -0.640
H -2.600 0.678 -1.296
C 2.419 -1.139 -0.763
C -0.092 2.496 -1.754
H 1.943 0.701 -0.044
C 0.160 -0.868 2.441
H -3.098 -0.836 -2.061
C -0.127 -1.407 1.044
C 3.865 -0.713 -0.870
C -1.165 2.581 1.750
H -0.614 0.685 3.752
C -2.460 -0.400 -1.292
H -1.516 -2.945 -2.517
C 0.123 -0.373 -0.066
C -0.431 2.161 -0.341
P -0.721 -0.847 -1.707
H 0.031 -3.157 -1.676
H 0.472 -2.289 0.823
N -0.918 3.116 0.510
H 4.454 -1.321 -0.186
H 0.544 1.728 -2.185
C -0.381 0.978 0.374
H 0.105 -1.681 3.166
C -0.846 0.225 2.790
H -1.526 3.190 2.560
N 1.570 -0.201 -0.284
H -0.985 2.561 -2.379
H -1.061 4.076 0.258
O 2.059 -2.261 -1.084
H 1.176 -0.465 2.482
C -0.837 1.251 1.701
H -1.482 -2.999 -0.750

**FC(F)COCc1ccccc1, C9H10F2O**

Harmonic vibrations (cm^-1): 18, 28, 47, 118, 166, 206, 246, 321, 403, 410, 430, 478, 519, 583, 625, 629, 710, 752, 823, 864, 925, 928, 992, 997, 1009, 1018, 1038, 1050, 1106, 1122, 1144, 1161, 1174, 1180, 1197, 1237, 1269, 1291, 1330, 1355, 1360, 1401, 1410, 1473, 1489, 1500, 1512, 1533, 1635, 1655, 3006, 3012, 3067, 3097, 3115, 3170, 3182, 3191, 3199, 3209
Zero-point energy: 110.2 kcal/mol
Entropy at 298.15 K (vibrations below 60 cm^-1 counted as 60): 436.5 J/(mol K)
Rotational constants (GHz): 1.795, 0.460, 0.430

22
FC(F)COCc1ccccc1
C 0.426 1.641 1.945
C -1.480 -0.274 -0.718
C 1.307 -0.306 -3.058
H -0.062 1.950 -0.126
H 0.225 -1.836 -2.053
C 0.486 -0.785 -1.892
C -0.358 -0.420 2.910
H -2.389 0.307 -0.870
C -0.151 1.295 0.731
H -1.447 -1.713 1.585
H -1.751 -1.336 -0.717
O -0.664 0.021 -1.837
H 1.091 -0.702 -0.985
C 0.320 0.786 3.040
F 2.344 -1.165 -3.244
H 0.958 2.576 2.040
F 1.835 0.912 -2.791
C -0.928 -0.769 1.689
C -0.836 0.087 0.596
H 0.770 1.056 3.984
H 0.740 -0.234 -3.984
H -0.436 -1.092 3.753

**NC(=O)c1cc(CO)on1, C5H6N2O3**

Harmonic vibrations (cm^-1): 48, 59, 110, 161, 208, 254, 283, 338, 358, 452, 515, 565, 627, 655, 690, 765, 790, 849, 943, 991, 1012, 1016, 1070, 1102, 1125, 1193, 1278, 1354, 1379, 1418, 1502, 1503, 1511, 1626, 1649, 1772, 3039, 3136, 3294, 3602, 3745, 3836
Zero-point energy: 74.1 kcal/mol
Entropy at 298.15 K (vibrations below 60 cm^-1 counted as 60): 406.5 J/(mol K)
Rotational constants (GHz): 4.022, 0.703, 0.623

16
NC(=O)c1cc(CO)on1
C -2.580 0.467 0.587
O -3.427 -0.306 -0.242
H -0.038 -0.743 1.848
H 2.842 0.186 -1.728
N 3.203 -0.268 -0.909
O -0.758 0.763 -0.954
H -3.310 -0.011 -1.148
O 2.747 -1.086 1.163
C -1.141 0.288 0.253
H 4.166 -0.542 -0.855
H -2.836 1.528 0.533
C 0.979 -0.101 -0.040
N 0.588 0.505 -1.133
C 2.394 -0.537 0.138
H -2.746 0.127 1.605
C -0.082 -0.272 0.884

**C1CC[C@@]23CCC[C@H]2OC[C@H]3C1, C11H18O**

Harmonic vibrations (cm^-1): 124, 147, 180, 207, 218, 281, 302, 370, 374, 455, 470, 532, 566, 597, 646, 677, 731, 774, 820, 864, 870, 891, 893, 903, 960, 963, 983, 1001, 1002, 1032, 1054, 1059, 1074, 1088, 1130, 1154, 1174, 1178, 1191, 1200, 1219, 1235, 1255, 1267, 1275, 1300, 1310, 1320, 1326, 1344, 1359, 1367, 1377, 1378, 1386, 1394, 1419, 1431, 1488, 1492, 1493, 1497, 1505, 1511, 1523, 1528, 2926, 3015, 3017, 3028, 3031, 3035, 3042, 3046, 3061, 3067, 3075, 3077, 3079, 3083, 3088, 3094, 3111, 3130
Zero-point energy: 173.2 kcal/mol
Entropy at 298.15 K (vibrations below 60 cm^-1 counted as 60): 399.6 J/(mol K)
Rotational constants (GHz): 1.520, 0.905, 0.728

30
C1CC[C@@]23CCC[C@H]2OC[C@H]3C1
H 0.259 -2.664 -0.032
H 2.626 -0.928 2.357
H 1.908 1.188 1.248
H 0.340 -1.958 2.605
C -1.186 0.763 -2.228
C -0.673 -2.100 0.021
C -1.150 2.079 -1.387
C 0.495 -1.021 2.064
H -1.761 1.700 0.694
H -0.389 2.756 -1.770
H -1.467 -2.775 0.344
C -0.340 0.246 -0.048
C -0.559 -0.872 0.973
H -2.310 -0.188 -0.705
H 1.293 1.106 -1.180
H 0.353 -0.216 2.790
C 1.120 0.249 -0.527
H 2.151 -1.834 0.934
C -0.847 1.676 0.098
C -1.290 -0.255 -1.119
H -1.533 -0.713 1.443
H -2.100 2.606 -1.449
C 2.091 0.290 0.649
H 1.314 -0.647 -1.122
H -0.129 2.350 0.563
H -2.021 0.739 -2.924
H 3.116 0.358 0.283
H -0.266 0.624 -2.794
C 1.920 -0.944 1.525
O -0.964 -1.615 -1.307